Calculated bond lengths and angles (gas phase, atoms numbered as in the SMILES, hydrogens last)

C#C[C@H]1O[C@](C#Cc2ccccc2Cl)(NN)[C@@]1(C)B(O)O

bond: length (Å)
- C1#C2: 1.206
- C2-C3: 1.455
- C3-O4: 1.448
- O4-C5: 1.434
- C5-C6: 1.462
- C6#C7: 1.209
- C7-C8: 1.424
- C8:C9: 1.401
- C9:C10: 1.386
- C10:C11: 1.392
- C11:C12: 1.389
- C12:C13: 1.388
- C13-Cl14: 1.726
- C5-N15: 1.455
- N15-N16: 1.422
- C5-C17: 1.574
- C17-C18: 1.520
- C17-B19: 1.595
- B19-O20: 1.362
- B19-O21: 1.358
- C17-C3: 1.550
- C13:C8: 1.400

angle: value (degrees)
- C1-C2-C3: 179.6
- C2-C3-O4: 112.6
- C2-C3-C17: 121.1
- O4-C3-C17: 91.5
- C3-O4-C5: 91.0
- O4-C5-C6: 112.1
- O4-C5-N15: 107.5
- O4-C5-C17: 91.1
- C6-C5-N15: 113.1
- C6-C5-C17: 117.1
- N15-C5-C17: 113.5
- C5-C6-C7: 175.6
- C6-C7-C8: 178.6
- C7-C8-C9: 120.2

C#C[C@H]1O[C@@](C#Cc2ccccc2Cl)(NN)[C@@]1(C)B(O)O

bond: length (Å)
- C1#C2: 1.206
- C2-C3: 1.455
- C3-O4: 1.438
- O4-C5: 1.472
- C5-C6: 1.468
- C6#C7: 1.208
- C7-C8: 1.426
- C8:C9: 1.401
- C9:C10: 1.386
- C10:C11: 1.391
- C11:C12: 1.389
- C12:C13: 1.388
- C13-Cl14: 1.727
- C5-N15: 1.421
- N15-N16: 1.427
- C5-C17: 1.560
- C17-C18: 1.519
- C17-B19: 1.590
- B19-O20: 1.363
- B19-O21: 1.366
- C17-C3: 1.559
- C13:C8: 1.400

angle: value (degrees)
- C1-C2-C3: 178.2
- C2-C3-O4: 113.8
- C2-C3-C17: 119.7
- O4-C3-C17: 91.9
- C3-O4-C5: 90.8
- O4-C5-C6: 109.1
- O4-C5-N15: 114.8
- O4-C5-C17: 90.6
- C6-C5-N15: 109.0
- C6-C5-C17: 114.4
- N15-C5-C17: 117.8
- C5-C6-C7: 178.5
- C6-C7-C8: 179.2
- C7-C8-C9: 120.6

C#C[C@H]1O[C@](C=C)(NC(=O)c2nnns2)[C@@H](NO)[C@@H]1C(N)=O

bond: length (Å)
- C1#C2: 1.205
- C2-C3: 1.460
- C3-O4: 1.432
- O4-C5: 1.417
- C5-C6: 1.506
- C6=C7: 1.329
- C5-N8: 1.457
- N8-C9: 1.346
- C9=O10: 1.219
- C9-C11: 1.494
- C11:N12: 1.308
- N12:N13: 1.355
- N13:N14: 1.282
- N14:S15: 1.672
- C5-C16: 1.550
- C16-N17: 1.450
- N17-O18: 1.437
- C16-C19: 1.521
- C19-C20: 1.515
- C20-N21: 1.352
- C20=O22: 1.219
- C19-C3: 1.530
- S15:C11: 1.689

angle: value (degrees)
- C1-C2-C3: 177.4
- C2-C3-O4: 109.0
- C2-C3-C19: 114.0
- O4-C3-C19: 104.3
- C3-O4-C5: 110.5
- O4-C5-C6: 110.1
- O4-C5-N8: 109.7
- O4-C5-C16: 106.1
- C6-C5-N8: 105.9
- C6-C5-C16: 113.8
- N8-C5-C16: 111.3
- C5-C6-C7: 123.7
- C5-N8-C9: 123.4
- N8-C9-O10: 126.4